Electron affinities of radicals (computed, isolated molecules, 298.15 K, ±0.02 eV)

radical: anion | electron affinity (eV)
CCN[CH]S(C)(=O)=O: CCN[CH-]S(C)(=O)=O | 1.395
[CH2]S(=O)(=O)CNCC: [CH2-]S(=O)(=O)CNCC | 2.372